Relaxed molecules, calculated positions (Å). Atoms in the order of the SMILES, hydrogens last

{"atoms": ["F", "C", "C", "O", "C", "Br", "H", "H", "H", "H"],
 "positions": [[0.97, -1.189, 2.269], [0.373, -0.712, 1.162], [0.979, 0.258, 0.485], [0.516, 0.877, -0.641], [-0.768, 0.593, -1.046], [-0.935, -1.152, -1.934], [-0.556, -1.202, 0.926], [1.938, 0.642, 0.792], [-1.044, 1.319, -1.798], [-1.47, 0.566, -0.215]]}

Bonds of each atom but hydrogen, with their lengths:
F1: C2 1.345
C2: F1 1.345, C3 1.329, H7 1.076
C3: C2 1.329, O4 1.366, H8 1.078
O4: C3 1.366, C5 1.376
C5: O4 1.376, Br6 1.965, H9 1.081, H10 1.088
Br6: C5 1.965

Double bond: C2=C3

SMILES: F/C=C/OCBr


{"atoms": ["C", "C", "C", "C", "C", "C", "C", "C", "O", "C", "O", "H", "H", "H", "H", "H", "H", "H", "H", "H", "H", "H", "H"],
 "positions": [[-0.879, 4.015, 0.467], [-0.395, 2.934, 0.249], [0.185, 1.62, 0.025], [1.106, 1.099, 1.134], [1.099, -0.418, 0.916], [-0.367, -0.728, 0.615], [-0.706, -2.028, -0.102], [0.135, -2.265, -1.346], [0.208, -1.12, -2.184], [-0.856, 0.503, -0.138], [-1.883, 0.585, -0.762], [-1.31, 4.968, 0.647], [0.736, 1.619, -0.923], [0.675, 1.345, 2.106], [2.1, 1.537, 1.085], [1.719, -0.663, 0.054], [1.477, -0.967, 1.776], [-0.922, -0.698, 1.561], [-0.579, -2.878, 0.571], [-1.764, -1.991, -0.376], [-0.255, -3.126, -1.896], [1.166, -2.491, -1.079], [-0.689, -0.852, -2.403]]}

Bonds of each atom but hydrogen, with their lengths:
C1: C2 1.204, H12 1.061
C2: C1 1.204, C3 1.454
C3: C2 1.454, C4 1.533, C10 1.536, H13 1.096
C4: C3 1.533, C5 1.533, H14 1.091, H15 1.087
C5: C4 1.533, C6 1.528, H16 1.090, H17 1.088
C6: C5 1.528, C7 1.523, C10 1.524, H18 1.097
C7: C6 1.523, C8 1.520, H19 1.092, H20 1.094
C8: C7 1.520, O9 1.421, H21 1.094, H22 1.089
O9: C8 1.421, H23 0.961
C10: C3 1.536, C6 1.524, O11 1.205
O11: C10 1.205

Double bond: C10=O11
Triple bond: C1#C2

SMILES: C#C[C@H]1CC[C@H](CCO)C1=O